Effects of one substituent (calculated, isolated molecules, 298.15 K, machine-learned potential, ±0.6 kcal/mol)

Hydrogenation of the C=O bond with [H][H]:

| substituent | molecule | product | reaction enthalpy (kcal/mol) |
| --- | --- | --- | --- |
| carboxy | CS(=O)(=O)CC(=O)c1cccc(C(=O)O)c1 | CS(=O)(=O)CC(O)c1cccc(C(=O)O)c1 | -15.8 |
| tert-butyl | CC(C)(C)c1cccc(C(=O)CS(C)(=O)=O)c1 | CC(C)(C)c1cccc(C(O)CS(C)(=O)=O)c1 | -14.7 |
| aminomethyl | CS(=O)(=O)CC(=O)c1cccc(CN)c1 | CS(=O)(=O)CC(O)c1cccc(CN)c1 | -15.0 |
| methyl | Cc1cccc(C(=O)CS(C)(=O)=O)c1 | Cc1cccc(C(O)CS(C)(=O)=O)c1 | -15.7 |
| methylthio | CSc1cccc(C(=O)CS(C)(=O)=O)c1 | CSc1cccc(C(O)CS(C)(=O)=O)c1 | -14.7 |
| dimethylamino | CN(C)c1cccc(C(=O)CS(C)(=O)=O)c1 | CN(C)c1cccc(C(O)CS(C)(=O)=O)c1 | -15.1 |
| ethyl | CCc1cccc(C(=O)CS(C)(=O)=O)c1 | CCc1cccc(C(O)CS(C)(=O)=O)c1 | -14.9 |
| trifluoromethyl | CS(=O)(=O)CC(=O)c1cccc(C(F)(F)F)c1 | CS(=O)(=O)CC(O)c1cccc(C(F)(F)F)c1 | -16.4 |
| nitro | CS(=O)(=O)CC(=O)c1cccc([N+](=O)[O-])c1 | CS(=O)(=O)CC(O)c1cccc([N+](=O)[O-])c1 | -16.9 |
| methoxycarbonyl | COC(=O)c1cccc(C(=O)CS(C)(=O)=O)c1 | COC(=O)c1cccc(C(O)CS(C)(=O)=O)c1 | -16.1 |
| hydroxymethyl | CS(=O)(=O)CC(=O)c1cccc(CO)c1 | CS(=O)(=O)CC(O)c1cccc(CO)c1 | -15.0 |
| chloro | CS(=O)(=O)CC(=O)c1cccc(Cl)c1 | CS(=O)(=O)CC(O)c1cccc(Cl)c1 | -16.1 |
| H | CS(=O)(=O)CC(=O)c1ccccc1 | CS(=O)(=O)CC(O)c1ccccc1 | -15.6 |
| ethynyl | C#Cc1cccc(C(=O)CS(C)(=O)=O)c1 | C#Cc1cccc(C(O)CS(C)(=O)=O)c1 | -16.0 |
| hydroxy | CS(=O)(=O)CC(=O)c1cccc(O)c1 | CS(=O)(=O)CC(O)c1cccc(O)c1 | -15.6 |
| acetoxy | CC(=O)Oc1cccc(C(=O)CS(C)(=O)=O)c1 | CC(=O)Oc1cccc(C(O)CS(C)(=O)=O)c1 | -17.4 |
| carbamoyl | CS(=O)(=O)CC(=O)c1cccc(C(N)=O)c1 | CS(=O)(=O)CC(O)c1cccc(C(N)=O)c1 | -14.8 |
| amino | CS(=O)(=O)CC(=O)c1cccc(N)c1 | CS(=O)(=O)CC(O)c1cccc(N)c1 | -15.5 |
| cyclopropyl | CS(=O)(=O)CC(=O)c1cccc(C2CC2)c1 | CS(=O)(=O)CC(O)c1cccc(C2CC2)c1 | -15.3 |
| methoxy | COc1cccc(C(=O)CS(C)(=O)=O)c1 | COc1cccc(C(O)CS(C)(=O)=O)c1 | -14.8 |
| fluoro | CS(=O)(=O)CC(=O)c1cccc(F)c1 | CS(=O)(=O)CC(O)c1cccc(F)c1 | -16.2 |
| isopropyl | CC(C)c1cccc(C(=O)CS(C)(=O)=O)c1 | CC(C)c1cccc(C(O)CS(C)(=O)=O)c1 | -14.7 |
| mercapto | CS(=O)(=O)CC(=O)c1cccc(S)c1 | CS(=O)(=O)CC(O)c1cccc(S)c1 | -15.8 |
| vinyl | C=Cc1cccc(C(=O)CS(C)(=O)=O)c1 | C=Cc1cccc(C(O)CS(C)(=O)=O)c1 | -15.1 |
| acetamido | CC(=O)Nc1cccc(C(=O)CS(C)(=O)=O)c1 | CC(=O)Nc1cccc(C(O)CS(C)(=O)=O)c1 | -16.2 |
| methylsulfonyl | CS(=O)(=O)CC(=O)c1cccc(S(C)(=O)=O)c1 | CS(=O)(=O)CC(O)c1cccc(S(C)(=O)=O)c1 | -15.9 |
| cyano | CS(=O)(=O)CC(=O)c1cccc(C#N)c1 | CS(=O)(=O)CC(O)c1cccc(C#N)c1 | -16.8 |
| bromo | CS(=O)(=O)CC(=O)c1cccc(Br)c1 | CS(=O)(=O)CC(O)c1cccc(Br)c1 | -16.2 |

Proton affinity:

| substituent | molecule | product | proton affinity (kcal/mol) |
| --- | --- | --- | --- |
| methoxycarbonyl | C=CNC(C=C)C(=O)OC | C=C[NH2+]C(C=C)C(=O)OC | 217.0 |
| 2-furyl | C=CNC(C=C)c1ccco1 | C=C[NH2+]C(C=C)c1ccco1 | 220.0 |
| dihydroxyboryl | C=CNC(C=C)B(O)O | C=C[NH2+]C(C=C)B(O)O | 219.3 |
| ethynyl | C#CC(C=C)NC=C | C#CC(C=C)[NH2+]C=C | 214.6 |
| 4-cyanophenyl | C=CNC(C=C)c1ccc(C#N)cc1 | C=C[NH2+]C(C=C)c1ccc(C#N)cc1 | 212.7 |
| 4-methylphenyl | C=CNC(C=C)c1ccc(C)cc1 | C=C[NH2+]C(C=C)c1ccc(C)cc1 | 221.4 |
| cyano | C=CNC(C#N)C=C | C=C[NH2+]C(C#N)C=C | 202.4 |
| 2-thienyl | C=CNC(C=C)c1cccs1 | C=C[NH2+]C(C=C)c1cccs1 | 218.5 |
| silyl | C=CNC([SiH3])C=C | C=C[NH2+]C([SiH3])C=C | 215.4 |
| 4-fluorophenyl | C=CNC(C=C)c1ccc(F)cc1 | C=C[NH2+]C(C=C)c1ccc(F)cc1 | 217.3 |
| 4-(trifluoromethyl)phenyl | C=CNC(C=C)c1ccc(C(F)(F)F)cc1 | C=C[NH2+]C(C=C)c1ccc(C(F)(F)F)cc1 | 214.7 |
| trifluoromethoxy | C=CNC(C=C)OC(F)(F)F | C=C[NH2+]C(C=C)OC(F)(F)F | 205.0 |
| dimethylphosphino | C=CNC(C=C)P(C)C | C=C[NH2+]C(C=C)P(C)C | 219.1 |
| 4-methoxyphenyl | C=CNC(C=C)c1ccc(OC)cc1 | C=C[NH2+]C(C=C)c1ccc(OC)cc1 | 222.1 |
| 4-pyridyl | C=CNC(C=C)c1ccncc1 | C=C[NH2+]C(C=C)c1ccncc1 | 214.0 |
| fluoro | C=CNC(F)C=C | C=C[NH2+]C(F)C=C | 205.6 |
| mercapto | C=CNC(S)C=C | C=C[NH2+]C(S)C=C | 211.5 |
| benzyl | C=CNC(C=C)Cc1ccccc1 | C=C[NH2+]C(C=C)Cc1ccccc1 | 223.5 |
| H | C=CCNC=C | C=CC[NH2+]C=C | 215.1 |
| tert-butyl | C=CNC(C=C)C(C)(C)C | C=C[NH2+]C(C=C)C(C)(C)C | 221.8 |
| amino | C=CNC(N)C=C | C=C[NH2+]C(N)C=C | 219.5 |
| hydroxymethyl | C=CNC(C=C)CO | C=C[NH2+]C(C=C)CO | 220.8 |
| hydroxy | C=CNC(O)C=C | C=C[NH2+]C(O)C=C | 213.6 |
| propargyl | C#CCC(C=C)NC=C | C#CCC(C=C)[NH2+]C=C | 219.9 |
| methoxymethyl | C=CNC(C=C)COC | C=C[NH2+]C(C=C)COC | 222.8 |
| 4-aminophenyl | C=CNC(C=C)c1ccc(N)cc1 | C=C[NH2+]C(C=C)c1ccc(N)cc1 | 223.8 |
| allyl | C=CCC(C=C)NC=C | C=CCC(C=C)[NH2+]C=C | 221.2 |
| 4-nitrophenyl | C=CNC(C=C)c1ccc([N+](=O)[O-])cc1 | C=C[NH2+]C(C=C)c1ccc([N+](=O)[O-])cc1 | 211.4 |
| methylthio | C=CNC(C=C)SC | C=C[NH2+]C(C=C)SC | 214.6 |
| ethyl | C=CNC(C=C)CC | C=C[NH2+]C(C=C)CC | 219.0 |
| carbamoyl | C=CNC(C=C)C(N)=O | C=C[NH2+]C(C=C)C(N)=O | 219.1 |
| cyanomethyl | C=CNC(C=C)CC#N | C=C[NH2+]C(C=C)CC#N | 212.5 |
| cyclobutyl | C=CNC(C=C)C1CCC1 | C=C[NH2+]C(C=C)C1CCC1 | 221.1 |
| acetyl | C=CNC(C=C)C(C)=O | C=C[NH2+]C(C=C)C(C)=O | 217.2 |
| 2-hydroxyethyl | C=CNC(C=C)CCO | C=C[NH2+]C(C=C)CCO | 227.4 |
| chloromethyl | C=CNC(C=C)CCl | C=C[NH2+]C(C=C)CCl | 216.2 |
| methylsulfonyl | C=CNC(C=C)S(C)(=O)=O | C=C[NH2+]C(C=C)S(C)(=O)=O | 210.7 |
| difluoromethyl | C=CNC(C=C)C(F)F | C=C[NH2+]C(C=C)C(F)F | 212.9 |
| phenyl | C=CNC(C=C)c1ccccc1 | C=C[NH2+]C(C=C)c1ccccc1 | 219.8 |
| 2-oxopropyl | C=CNC(C=C)CC(C)=O | C=C[NH2+]C(C=C)CC(C)=O | 226.0 |

| substituent | molecule | product | proton affinity (kcal/mol) |
| --- | --- | --- | --- |
| methyl | Cc1cccc(C(=O)OCC2CC2)c1 | Cc1cccc(C(=[OH+])OCC2CC2)c1 | 208.0 |
| aminomethyl | NCc1cccc(C(=O)OCC2CC2)c1 | NCc1cccc(C(=[OH+])OCC2CC2)c1 | 210.7 |
| methoxycarbonyl | COC(=O)c1cccc(C(=O)OCC2CC2)c1 | COC(=O)c1cccc(C(=[OH+])OCC2CC2)c1 | 206.0 |
| amino | Nc1cccc(C(=O)OCC2CC2)c1 | Nc1cccc(C(=[OH+])OCC2CC2)c1 | 209.8 |
| formyl | O=Cc1cccc(C(=O)OCC2CC2)c1 | O=Cc1cccc(C(=[OH+])OCC2CC2)c1 | 202.8 |
| ethyl | CCc1cccc(C(=O)OCC2CC2)c1 | CCc1cccc(C(=[OH+])OCC2CC2)c1 | 208.3 |
| nitro | O=C(OCC1CC1)c1cccc([N+](=O)[O-])c1 | O=[N+]([O-])c1cccc(C(=[OH+])OCC2CC2)c1 | 197.7 |
| cyclopropyl | O=C(OCC1CC1)c1cccc(C2CC2)c1 | [OH+]=C(OCC1CC1)c1cccc(C2CC2)c1 | 209.5 |
| carboxy | O=C(O)c1cccc(C(=O)OCC2CC2)c1 | O=C(O)c1cccc(C(=[OH+])OCC2CC2)c1 | 204.2 |
| acetoxy | CC(=O)Oc1cccc(C(=O)OCC2CC2)c1 | CC(=O)Oc1cccc(C(=[OH+])OCC2CC2)c1 | 207.5 |
| ethynyl | C#Cc1cccc(C(=O)OCC2CC2)c1 | C#Cc1cccc(C(=[OH+])OCC2CC2)c1 | 204.9 |
| isopropyl | CC(C)c1cccc(C(=O)OCC2CC2)c1 | CC(C)c1cccc(C(=[OH+])OCC2CC2)c1 | 208.6 |
| acetamido | CC(=O)Nc1cccc(C(=O)OCC2CC2)c1 | CC(=O)Nc1cccc(C(=[OH+])OCC2CC2)c1 | 211.1 |
| chloro | O=C(OCC1CC1)c1cccc(Cl)c1 | [OH+]=C(OCC1CC1)c1cccc(Cl)c1 | 202.6 |
| H | O=C(OCC1CC1)c1ccccc1 | [OH+]=C(OCC1CC1)c1ccccc1 | 206.2 |
| methylsulfonyl | CS(=O)(=O)c1cccc(C(=O)OCC2CC2)c1 | CS(=O)(=O)c1cccc(C(=[OH+])OCC2CC2)c1 | 201.1 |
| methoxy | COc1cccc(C(=O)OCC2CC2)c1 | COc1cccc(C(=[OH+])OCC2CC2)c1 | 208.0 |
| methylthio | CSc1cccc(C(=O)OCC2CC2)c1 | CSc1cccc(C(=[OH+])OCC2CC2)c1 | 207.0 |
| carbamoyl | NC(=O)c1cccc(C(=O)OCC2CC2)c1 | NC(=O)c1cccc(C(=[OH+])OCC2CC2)c1 | 205.7 |
| dimethylamino | CN(C)c1cccc(C(=O)OCC2CC2)c1 | CN(C)c1cccc(C(=[OH+])OCC2CC2)c1 | 211.4 |
| mercapto | O=C(OCC1CC1)c1cccc(S)c1 | [OH+]=C(OCC1CC1)c1cccc(S)c1 | 205.3 |
| acetyl | CC(=O)c1cccc(C(=O)OCC2CC2)c1 | CC(=O)c1cccc(C(=[OH+])OCC2CC2)c1 | 205.2 |
| tert-butyl | CC(C)(C)c1cccc(C(=O)OCC2CC2)c1 | CC(C)(C)c1cccc(C(=[OH+])OCC2CC2)c1 | 209.2 |
| hydroxy | O=C(OCC1CC1)c1cccc(O)c1 | Oc1cccc(C(=[OH+])OCC2CC2)c1 | 206.5 |
| fluoro | O=C(OCC1CC1)c1cccc(F)c1 | [OH+]=C(OCC1CC1)c1cccc(F)c1 | 202.2 |
| trifluoromethyl | O=C(OCC1CC1)c1cccc(C(F)(F)F)c1 | [OH+]=C(OCC1CC1)c1cccc(C(F)(F)F)c1 | 200.2 |
| cyano | N#Cc1cccc(C(=O)OCC2CC2)c1 | N#Cc1cccc(C(=[OH+])OCC2CC2)c1 | 197.5 |
| vinyl | C=Cc1cccc(C(=O)OCC2CC2)c1 | C=Cc1cccc(C(=[OH+])OCC2CC2)c1 | 206.9 |
| hydroxymethyl | O=C(OCC1CC1)c1cccc(CO)c1 | OCc1cccc(C(=[OH+])OCC2CC2)c1 | 209.9 |
| bromo | O=C(OCC1CC1)c1cccc(Br)c1 | [OH+]=C(OCC1CC1)c1cccc(Br)c1 | 202.8 |